# Isomers, computed (gas phase, 298.15 K)

## C12H17BBrN3O2 (±0.013 eV)

isomer	relative enthalpy (eV)
OB(O)[C@@H]1CN[C@H](Br)C[C@@H](/N=N/c2ccccc2)C1	0.161
OB(O)[C@@H]1CN[C@@H](Br)C[C@H](/N=N/c2ccccc2)C1	0.000
OB(O)[C@@H]1CN[C@@H](Br)C[C@H](/N=N\c2ccccc2)C1	0.419
OB(O)[C@@H]1CN[C@@H](Br)C[C@@H](/N=N\c2ccccc2)C1	0.321

## C16H21N3O2 (±0.013 eV)

isomer	relative enthalpy (eV)
O=C(Nc1cccc2c1NCC2)[C@@H]1CC[C@H]2NCOC[C@H]21	0.060
O=C(Nc1cccc2c1NCC2)[C@@H]1CC[C@@H]2NCOC[C@@H]21	0.000
O=C(Nc1cccc2c1NCC2)[C@@H]1CC[C@H]2NCOC[C@@H]21	0.125
O=C(Nc1cccc2c1NCC2)[C@@H]1CC[C@@H]2NCOC[C@H]21	0.111

## C9H15NO2S2 (±0.03 eV)

isomer	relative enthalpy (eV)
Cc1nc(C(C)(C)C)sc1S(C)(=O)=O	0.000
O=[N+]([O-])[C@@H]1CCC[C@@H]2SCCCS[C@H]21	2.276
C[C@@]12CSCC[C@@H]1CS[C@@H]([N+](=O)[O-])C2	2.264

## C8H14N2O2 (±0.01 eV)

isomer	relative enthalpy (eV)
CC(=O)NC/C=C\C(=O)CCN	0.000
CC(=O)NC/C=C/C(=O)CCN	0.005